Proton affinities, calculated (isolated molecules, 298.15 K, from a machine-learned potential, ±0.02 eV):

Clc1ccc2nc(Cc3ccccc3)[nH]c2c1

ion formed: atom, proton affinity (eV)
- Clc1ccc2[nH+]c(Cc3ccccc3)[nH]c2c1: N, 10.046

Clc1nc2ccc(Br)cc2[nH]1

- Clc1[nH]c2cc(Br)ccc2[nH+]1: N, 9.479

Clc1nc2ccc(C3CC3)cc2[nH]1

- Clc1[nH]c2cc(C3CC3)ccc2[nH+]1: N, 9.771